# Heats of reaction, computed (gas phase, 298.15 K, from a machine-learned potential, ±0.9 kcal/mol)

| reaction | type | ΔH (kcal/mol) |
| --- | --- | --- |
| CC(=O)CC(=O)c1cccc(C(C)(C)C)c1 + CN (methylamine) = CN=C(CC(C)=O)c1cccc(C(C)(C)C)c1 + O (water) | imine formation with methylamine | 0.7 |
| CC(=O)CC(=O)c1cccc(C(C)(C)C)c1 + ClCl (chlorine) = CC(=O)CC(=O)c1cc(Cl)cc(C(C)(C)C)c1 + Cl (hydrogen chloride) | chlorination of the aromatic ring | -29.3 |